Conformers, computed (isolated molecules, atoms numbered as in the SMILES, hydrogens last, ±0.1 kcal/mol)

O=C(CBr)Nc1cccc(Cc2ccccc2)c1

| conformer | shape | energy above the lowest (kcal/mol) |
| --- | --- | --- |
| 1 | O1-C2-C3-Br4 -179°; O1-C2-N5-C6 -1°; C2-N5-C6-C7 1°; C9-C10-C11-C12 -160°; C10-C11-C12-C13 -101° | 0.00 |
| 2 | O1-C2-C3-Br4 179°; O1-C2-N5-C6 0°; C2-N5-C6-C7 2°; C9-C10-C11-C12 122°; C10-C11-C12-C13 124° | 0.13 |
| 3 | O1-C2-C3-Br4 180°; O1-C2-N5-C6 -1°; C2-N5-C6-C7 179°; C9-C10-C11-C12 -59°; C10-C11-C12-C13 115° | 0.19 |
| 4 | O1-C2-C3-Br4 -178°; O1-C2-N5-C6 1°; C2-N5-C6-C7 176°; C9-C10-C11-C12 109°; C10-C11-C12-C13 -60° | 0.30 |
| 5 | O1-C2-C3-Br4 -178°; O1-C2-N5-C6 0°; C2-N5-C6-C7 -179°; C9-C10-C11-C12 -27°; C10-C11-C12-C13 111° | 0.32 |

O=C(CBr)Nc1cccc(S)c1

| conformer | shape | energy above the lowest (kcal/mol) |
| --- | --- | --- |
| 1 | O1-C2-C3-Br4 179°; O1-C2-N5-C6 0°; C2-N5-C6-C7 179°; C9-C10-S11-H19 -178° | 0.00 |
| 2 | O1-C2-C3-Br4 -177°; O1-C2-N5-C6 0°; C2-N5-C6-C7 -1°; C9-C10-S11-H19 -3° | 0.46 |
| 3 | O1-C2-C3-Br4 179°; O1-C2-N5-C6 0°; C2-N5-C6-C7 1°; C9-C10-S11-H19 -179° | 0.61 |
| 4 | O1-C2-C3-Br4 82°; O1-C2-N5-C6 175°; C2-N5-C6-C7 53°; C9-C10-S11-H19 0° | 5.18 |

O=C(CBr)Nc1ccccc1

| conformer | shape | energy above the lowest (kcal/mol) |
| --- | --- | --- |
| 1 | O1-C2-C3-Br4 176°; O1-C2-N5-C6 0°; C2-N5-C6-C7 -179° | 0.00 |
| 2 | O1-C2-C3-Br4 80°; O1-C2-N5-C6 176°; C2-N5-C6-C7 -131° | 4.62 |
| 3 | O1-C2-C3-Br4 30°; O1-C2-N5-C6 -178°; C2-N5-C6-C7 -56° | 6.52 |
| 4 | O1-C2-C3-Br4 108°; O1-C2-N5-C6 178°; C2-N5-C6-C7 174° | 6.91 |

19
O=C(CBr)Nc1ccccc1 conformer 1, 0.00 kcal/mol
O 2.15 1.21 -0.84
C 1.87 0.03 -1.00
C 2.86 -0.80 -1.79
Br 2.51 -2.70 -1.96
N 0.75 -0.59 -0.56
C -0.32 -0.04 0.17
C -1.35 -0.91 0.53
C -2.44 -0.45 1.25
C -2.52 0.89 1.61
C -1.50 1.76 1.25
C -0.39 1.31 0.53
H 3.83 -0.70 -1.32
H 2.91 -0.40 -2.80
H 0.68 -1.57 -0.77
H -1.29 -1.95 0.25
H -3.23 -1.13 1.52
H -3.37 1.26 2.16
H -1.55 2.80 1.52
H 0.40 1.98 0.26

19
O=C(CBr)Nc1ccccc1 conformer 2, 4.62 kcal/mol
O -0.10 -0.12 -3.61
C 0.10 0.14 -2.44
C 1.10 1.20 -2.04
Br 0.29 2.96 -2.21
N -0.54 -0.55 -1.44
C -0.40 -0.47 -0.04
C -0.24 -1.64 0.69
C -0.13 -1.60 2.07
C -0.18 -0.38 2.74
C -0.35 0.79 2.01
C -0.48 0.75 0.63
H 1.45 1.11 -1.02
H 1.91 1.18 -2.75
H -1.09 -1.32 -1.81
H -0.18 -2.59 0.16
H -0.01 -2.52 2.63
H -0.08 -0.35 3.81
H -0.40 1.74 2.52
H -0.66 1.66 0.07

19
O=C(CBr)Nc1ccccc1 conformer 3, 6.52 kcal/mol
O -0.41 3.58 0.00
C -0.45 2.38 0.19
C -1.42 1.73 1.16
Br -3.05 2.74 1.30
N 0.40 1.53 -0.47
C 0.48 0.12 -0.41
C 0.67 -0.53 0.81
C 0.75 -1.92 0.84
C 0.68 -2.66 -0.33
C 0.52 -2.00 -1.55
C 0.41 -0.62 -1.59
H -1.69 0.72 0.86
H -0.98 1.70 2.16
H 0.95 2.00 -1.17
H 0.76 0.04 1.72
H 0.88 -2.42 1.79
H 0.75 -3.73 -0.31
H 0.47 -2.56 -2.47
H 0.27 -0.10 -2.53

19
O=C(CBr)Nc1ccccc1 conformer 4, 6.91 kcal/mol
O 2.64 -0.54 -2.40
C 1.96 -0.61 -1.39
C 2.40 -1.50 -0.27
Br 3.03 -0.45 1.24
N 0.81 0.13 -1.31
C -0.22 0.30 -0.37
C -1.15 1.30 -0.67
C -2.23 1.55 0.16
C -2.41 0.80 1.32
C -1.49 -0.19 1.63
C -0.40 -0.45 0.80
H 3.24 -2.08 -0.62
H 1.62 -2.16 0.10
H 0.71 0.70 -2.14
H -1.02 1.89 -1.57
H -2.93 2.33 -0.10
H -3.25 0.99 1.97
H -1.60 -0.78 2.52
H 0.29 -1.22 1.09

O=C(CC(F)(F)F)Nc1cccc(C(F)(F)F)c1

| conformer | shape | energy above the lowest (kcal/mol) |
| --- | --- | --- |
| 1 | O1-C2-C3-C4 126°; C2-C3-C4-F5 -171°; O1-C2-N8-C9 -2°; C2-N8-C9-C10 -2°; C12-C13-C14-F15 150° | 0.00 |
| 2 | O1-C2-C3-C4 -132°; C2-C3-C4-F5 52°; O1-C2-N8-C9 3°; C2-N8-C9-C10 175°; C12-C13-C14-F15 152° | 0.20 |
| 3 | O1-C2-C3-C4 0°; C2-C3-C4-F5 61°; O1-C2-N8-C9 0°; C2-N8-C9-C10 0°; C12-C13-C14-F15 91° | 2.11 |
| 4 | O1-C2-C3-C4 -1°; C2-C3-C4-F5 62°; O1-C2-N8-C9 -1°; C2-N8-C9-C10 -178°; C12-C13-C14-F15 110° | 2.51 |
| 5 | O1-C2-C3-C4 -1°; C2-C3-C4-F5 62°; O1-C2-N8-C9 179°; C2-N8-C9-C10 -178°; C12-C13-C14-F15 28° | 6.56 |

O=C(CC(F)(F)F)Nc1cccc(CO)c1

| conformer | shape | energy above the lowest (kcal/mol) |
| --- | --- | --- |
| 1 | O1-C2-C3-C4 130°; C2-C3-C4-F5 -172°; O1-C2-N8-C9 -2°; C2-N8-C9-C10 4°; C12-C13-C14-O15 -146° | 0.00 |
| 2 | O1-C2-C3-C4 127°; C2-C3-C4-F5 -171°; O1-C2-N8-C9 -3°; C2-N8-C9-C10 1°; C12-C13-C14-O15 143° | 0.05 |
| 3 | O1-C2-C3-C4 -132°; C2-C3-C4-F5 172°; O1-C2-N8-C9 3°; C2-N8-C9-C10 173°; C12-C13-C14-O15 -42° | 0.12 |
| 4 | O1-C2-C3-C4 -132°; C2-C3-C4-F5 -69°; O1-C2-N8-C9 3°; C2-N8-C9-C10 177°; C12-C13-C14-O15 38° | 0.14 |
| 5 | O1-C2-C3-C4 128°; C2-C3-C4-F5 -171°; O1-C2-N8-C9 -2°; C2-N8-C9-C10 178°; C12-C13-C14-O15 7° | 0.80 |

O=C(CC(F)(F)F)Nc1cccc(Cl)c1

| conformer | shape | energy above the lowest (kcal/mol) |
| --- | --- | --- |
| 1 | O1-C2-C3-C4 127°; C2-C3-C4-F5 69°; O1-C2-N8-C9 -2°; C2-N8-C9-C10 -1° | 0.00 |
| 2 | O1-C2-C3-C4 -126°; C2-C3-C4-F5 -70°; O1-C2-N8-C9 2°; C2-N8-C9-C10 -180° | 0.03 |
| 3 | O1-C2-C3-C4 1°; C2-C3-C4-F5 -62°; O1-C2-N8-C9 0°; C2-N8-C9-C10 -1° | 2.11 |
| 4 | O1-C2-C3-C4 -1°; C2-C3-C4-F5 62°; O1-C2-N8-C9 -1°; C2-N8-C9-C10 -179° | 2.26 |
| 5 | O1-C2-C3-C4 0°; C2-C3-C4-F5 -61°; O1-C2-N8-C9 -180°; C2-N8-C9-C10 -180° | 6.28 |